## Geometry and vibrations of CCOC(=O)/C=C\C1CC1, C8H12O2, computed (isolated molecules, Å, at the energy minimum)

22
C8H12O2
H 1.33 1.39 -0.78
C -1.17 1.83 3.04
C 0.56 0.92 -0.18
H 1.17 -2.91 -1.01
H -0.40 2.55 3.27
H 1.63 -1.90 -3.86
O 1.10 -0.91 -1.49
C -1.14 1.19 1.67
C -2.20 2.20 2.03
C 0.94 -2.29 -1.87
C 0.31 -0.51 -0.48
H 0.21 2.67 0.86
H -0.10 -2.46 -2.14
C 1.87 -2.55 -3.02
H -2.13 3.18 1.57
H 1.78 -3.58 -3.34
O -0.47 -1.24 0.08
C -0.08 1.63 0.76
H 2.91 -2.37 -2.73
H -1.44 0.16 1.59
H -1.47 1.19 3.86
H -3.21 1.83 2.15

Vibrational wavenumbers, cm⁻¹: 29, 68, 82, 105, 132, 197, 239, 276, 289, 340, 403, 459, 567, 723, 752, 782, 813, 836, 840, 870, 912, 912, 952, 980, 1010, 1051, 1079, 1079, 1147, 1150, 1162, 1189, 1209, 1216, 1236, 1290, 1305, 1346, 1398, 1432, 1476, 1477, 1496, 1508, 1512, 1528, 1692, 1767, 3052, 3067, 3109, 3131, 3133, 3141, 3146, 3151, 3208, 3234, 3236, 3250
Zero-point energy: 117.5 kcal/mol
Entropy at 298.15 K (vibrations below 60 cm^-1 counted as 60): 429.7 J/(mol K)
Rotational constants (GHz): 5.127, 0.503, 0.477